## Conformers (calculated, gas phase, atoms numbered as in the SMILES, hydrogens last, from a machine-learned potential, ±0.4 kJ/mol)

### NC(=O)[C@@H]1C[C@@H]2CCCCN[C@H]2C1

conformer: shape | energy above the lowest (kJ/mol)
1: H14-N1-C2-O3 -172°; N1-C2-C4-C5 -84° | 0.00
2: H14-N1-C2-O3 177°; N1-C2-C4-C5 -156° | 1.40
3: H14-N1-C2-O3 3°; N1-C2-C4-C5 -160° | 2.66
4: H14-N1-C2-O3 174°; N1-C2-C4-C5 -145° | 4.59

### NC(=O)[C@@H]1C[C@H]2CCCCN[C@@H]2C1

1: H14-N1-C2-O3 5°; N1-C2-C4-C5 97°; hydrogen bond N1-H···N11 2.07 Å | 0.00
2: H14-N1-C2-O3 174°; N1-C2-C4-C5 -156° | 10.74
3: H14-N1-C2-O3 -7°; N1-C2-C4-C5 -96° | 12.83
4: H14-N1-C2-O3 177°; N1-C2-C4-C5 -155° | 13.69

### NC(=O)[C@@H]1C[C@H]2CCCCN[C@H]2C1

1: H14-N1-C2-O3 9°; N1-C2-C4-C5 -164° | 0.00
2: H14-N1-C2-O3 -5°; N1-C2-C4-C5 -103° | 3.39
3: H14-N1-C2-O3 -6°; N1-C2-C4-C5 -94° | 3.78
4: H14-N1-C2-O3 168°; N1-C2-C4-C5 48° | 12.62
5: H14-N1-C2-O3 -171°; N1-C2-C4-C5 79° | 12.88

### NC(=O)[C@@H]1C[C@@H]2CCN[C@@H]21

1: H11-N1-C2-O3 156°; N1-C2-C4-C5 136°; hydrogen bond N1-H···N9 2.02 Å | 0.00
2: H11-N1-C2-O3 -165°; N1-C2-C4-C5 59°; hydrogen bond N1-H···N9 2.09 Å | 11.38
3: H11-N1-C2-O3 9°; N1-C2-C4-C5 141°; hydrogen bond N1-H···N9 1.98 Å | 11.43
4: H11-N1-C2-O3 8°; N1-C2-C4-C5 -148°; hydrogen bond N9-H···O3 2.16 Å | 15.83

### NC(=O)[C@@H]1C[C@@H]2CCN[C@H]21

1: H11-N1-C2-O3 172°; N1-C2-C4-C5 -139° | 0.00
2: H11-N1-C2-O3 172°; N1-C2-C4-C5 140° | 4.80

### NC(=O)[C@@H]1C[C@H]2CCN[C@@H]21

1: H11-N1-C2-O3 167°; N1-C2-C4-C5 121°; hydrogen bond N1-H···N9 2.07 Å | 0.00
2: H11-N1-C2-O3 -10°; N1-C2-C4-C5 150° | 15.22
3: H11-N1-C2-O3 3°; N1-C2-C4-C5 -92° | 17.83
4: H11-N1-C2-O3 -172°; N1-C2-C4-C5 -2° | 28.13